Bond dissociation enthalpies (calculated, gas phase, 298.15 K, some bonds left out, ±0.5 kcal/mol)

Nc1ccc(C2=CC2F)cc1

bond,radicals formed,bond dissociation enthalpy (kcal/mol)
C-N,[NH2] + FC1C=C1c1cc[c]cc1,105.4
C-C,Nc1cc[c]cc1 + FC1[C]=C1,120.0
C-F,Nc1ccc(C2=C[CH]2)cc1 + [F],117.9
N-H,[NH]c1ccc(C2=CC2F)cc1 + [H],90.9
C-H,Nc1[c]cc(C2=CC2F)cc1 + [H],113.4
C-H,Nc1c[c]c(C2=CC2F)cc1 + [H],113.4
C-H,Nc1ccc(C2=[C]C2F)cc1 + [H],109.5
C-H,Nc1ccc(C2=C[C]2F)cc1 + [H],103.7

COC(CC1CO1)OC

bond,radicals formed,bond dissociation enthalpy (kcal/mol)
C-O,[CH3] + COC([O])CC1CO1,82.3
C-O,C[O] + CO[CH]CC1CO1,88.9
C-C,CO[CH]OC + [CH2]C1CO1,86.8
C-C,[CH2]C(OC)OC + [CH]1CO1,97.4
C-H,[CH2]OC(CC1CO1)OC + [H],96.7
C-H,CO[C](CC1CO1)OC + [H],96.0
C-H,COC([CH]C1CO1)OC + [H],99.0
C-H,COC(C[C]1CO1)OC + [H],103.3
C-H,COC(CC1[CH]O1)OC + [H],103.7

Cc1ncccc1C#N

bond,radicals formed,bond dissociation enthalpy (kcal/mol)
C-C,[CH3] + N#Cc1[c]nccc1,102.4
C-C,Cc1[c]cccn1 + [C]#N,133.4
C-H,[CH2]c1ncccc1C#N + [H],90.9
C-H,Cc1n[c]ccc1C#N + [H],107.7
C-H,Cc1nc[c]cc1C#N + [H],114.2
C-H,Cc1ncc[c]c1C#N + [H],113.7

O=S1(=O)CCC=C1c1ccccc1

bond,radicals formed,bond dissociation enthalpy (kcal/mol)
C-C,O=S1(=O)[C]=CCC1 + [c]1ccccc1,123.3
C-H,O=S1(=O)[CH]CC=C1c1ccccc1 + [H],99.3
C-H,O=S1(=O)C[CH]C=C1c1ccccc1 + [H],81.5
C-H,O=S1(=O)CC[C]=C1c1ccccc1 + [H],111.6
C-H,O=S1(=O)CCC=C1c1[c]cccc1 + [H],113.9
C-H,O=S1(=O)CCC=C1c1c[c]ccc1 + [H],113.0
C-H,O=S1(=O)CCC=C1c1cc[c]cc1 + [H],113.0

C#CC(N)C(=O)OCC(=O)OC

bond,radicals formed,bond dissociation enthalpy (kcal/mol)
C-C,[C]#C + COC(=O)COC(=O)[CH]N,100.7
C-N,C#C[CH]C(=O)OCC(=O)OC + [NH2],69.8
C-C,C#C[CH]N + COC(=O)CO[C]=O,73.2
C-O,C#CC(N)[C]=O + COC(=O)C[O],100.8
C-C,C#CC(N)C(=O)O[CH2] + CO[C]=O,90.5
C-O,C#CC(N)C(=O)OC[C]=O + C[O],100.0
C-O,C#CC(N)C(=O)OCC([O])=O + [CH3],89.5
C-H,[C]#CC(N)C(=O)OCC(=O)OC + [H],132.7
C-H,C#C[C](N)C(=O)OCC(=O)OC + [H],71.0
N-H,C#CC([NH])C(=O)OCC(=O)OC + [H],102.2
C-H,C#CC(N)C(=O)O[CH]C(=O)OC + [H],93.3
C-H,C#CC(N)C(=O)OCC(=O)O[CH2] + [H],100.1

O=C(O)c1ccc2ccc(C3CC3)cc2n1

bond,radicals formed,bond dissociation enthalpy (kcal/mol)
C-O,O=[C]c1ccc2ccc(C3CC3)cc2n1 + [OH],113.0
C-C,O=[C]O + [c]1ccc2ccc(C3CC3)cc2n1,102.0
C-C,O=C(O)c1ccc2cc[c]cc2n1 + [CH]1CC1,113.9
O-H,[O]C(=O)c1ccc2ccc(C3CC3)cc2n1 + [H],112.9
C-H,O=C(O)c1[c]cc2ccc(C3CC3)cc2n1 + [H],116.0
C-H,O=C(O)c1c[c]c2ccc(C3CC3)cc2n1 + [H],112.9
C-H,O=C(O)c1ccc2[c]cc(C3CC3)cc2n1 + [H],113.2
C-H,O=C(O)c1ccc2c[c]c(C3CC3)cc2n1 + [H],112.4
C-H,O=C(O)c1ccc2ccc([C]3CC3)cc2n1 + [H],97.0
C-H,O=C(O)c1ccc2ccc(C3[CH]C3)cc2n1 + [H],108.5
C-H,O=C(O)c1ccc2ccc(C3CC3)[c]c2n1 + [H],114.8

Oc1cc(F)[nH]n1

bond,radicals formed,bond dissociation enthalpy (kcal/mol)
C-O,[OH] + Fc1c[c]n[nH]1,117.6
C-F,Oc1c[c][nH]n1 + [F],128.4
O-H,[O]c1cc(F)[nH]n1 + [H],88.2
C-H,Oc1[c]c(F)[nH]n1 + [H],123.2
N-H,OC1=N[N]C(F)=C1 + [H],94.4